Calculated bonds broken and formed (gas phase, 298.15 K, bond dissociation enthalpies in kJ/mol, ±2 kJ/mol)

CC(=O)c1ccc(O)[nH]1 + N -> Nc1ccc(O)[nH]1 + CC=O
Broken: C-C in CC(=O)c1ccc(O)[nH]1 471, N-H in N 449
Formed: C-N in Nc1ccc(O)[nH]1 454, C-H in CC=O 373
ΔH = 920 - 827 = 93 kJ/mol

CC(C)C1CCCS1 + C -> CC(C)(C)C1CCCS1 + [H][H]
Broken: C-H in CC(C)C1CCCS1 403, C-H in C 438
Formed: C-C in CC(C)(C)C1CCCS1 359, H-H in [H][H] 435
ΔH = 841 - 794 = 47 kJ/mol